Electron affinities of radicals (computed, gas phase, 298.15 K, ±1.9 kJ/mol):

radical,anion,electron affinity (kJ/mol)
[NH]c1csc(C2CC2)n1,[NH-]c1csc(C2CC2)n1,141
O=C([S])C1CO1,O=C([S-])C1CO1,298
O=C(S)[C]1CO1,O=C(S)[C-]1CO1,185
CC(C)(C)CC([NH])CF,CC(C)(C)CC([NH-])CF,129
COc1cnnc([S])c1,COc1cnnc([S-])c1,278
CS[CH]C(=O)OCCl,CS[CH-]C(=O)OCCl,210
[CH2]C(=O)OC=CCSC,[CH2-]C(=O)OC=CCSC,225
ClCC1C[N]1,ClCC1C[N-]1,134
N#C[CH]N=[N+]=[N-],N#C[CH-]N=[N+]=[N-],169